Computed conformers of CC(=O)CNc1cccc(N(C)C)c1 (isolated molecules, atoms numbered as in the SMILES, hydrogens last, ±0.1 kcal/mol)

conformer: shape | energy above the lowest (kcal/mol)
- 1: C1-C2-C4-N5 -170°; C2-C4-N5-C6 -159°; C4-N5-C6-C7 -22°; C9-C10-N11-C12 -164° | 0.00
- 2: C1-C2-C4-N5 169°; C2-C4-N5-C6 161°; C4-N5-C6-C7 -162°; C9-C10-N11-C12 18° | 0.12
- 3: C1-C2-C4-N5 31°; C2-C4-N5-C6 78°; C4-N5-C6-C7 166°; C9-C10-N11-C12 -164° | 0.45
- 4: C1-C2-C4-N5 27°; C2-C4-N5-C6 79°; C4-N5-C6-C7 -17°; C9-C10-N11-C12 21° | 1.23